Reaction enthalpies from bond strengths, computed (gas phase, 298.15 K, bond dissociation enthalpies in kcal/mol, from a machine-learned potential, ±0.4 kcal/mol):

aminomethylacetylene (C#CCN) + chlorine (ClCl) -> NCC#CCl + hydrogen chloride (Cl); broken C-H in aminomethylacetylene (C#CCN) 132.8, Cl-Cl in chlorine (ClCl) 57.8; formed C-Cl in NCC#CCl 109.2, H-Cl in hydrogen chloride (Cl) 103.0; ΔH 190.6 - 212.2 = -21.6 kcal/mol